Arch cut from gold, Au22, calculated:

Root-mean-square spreads of the atoms along three axes (Å): as cut 7.9 × 3.2 × 1.0, relaxed 3.8 × 1.8 × 1.5

Energy released: 19.5 eV, error not measured


Elephant cut from zinc oxide, Zn18O18, heated, 1.5 ps at each temperature:

temperature (K)	bonds left from before heating	pieces	outcome
300	100%	1	bends but holds
700	91%	1	bends but holds
1100	82%	1	rearranges
1600	78%	1	rearranges
2200	72%	1	rearranges

Relaxed (Å):
O (-4.13, -0.38, -0.10); O (-4.22, 1.97, -1.89); Zn (-3.88, 1.50, -0.11); Zn (-2.86, 1.24, -3.00); O (-1.97, -0.39, -2.53); O (-1.26, 2.15, -3.44); O (-2.90, 1.60, 1.50); Zn (-2.62, -1.20, -0.99); Zn (-0.56, 0.92, -1.99); Zn (-2.81, -0.30, 1.41); Zn (-1.04, 2.06, 1.50); O (-1.71, -1.65, 0.69); O (-0.42, 1.01, -0.08); O (0.18, 2.78, 2.62); Zn (0.07, -1.09, 0.46); Zn (1.92, 2.46, 2.31); O (1.30, -2.30, -0.66); O (1.71, -0.30, 1.16); Zn (2.84, -1.93, 0.42); Zn (1.58, -1.37, -2.20); Zn (2.93, -0.30, 2.62); Zn (1.54, 1.21, -0.21); O (2.97, -1.07, -3.63); O (3.96, -1.77, 2.02); O (1.39, 0.56, -2.13); O (2.73, 2.54, 0.46); Zn (4.22, -1.18, -2.34); Zn (2.09, 0.60, -4.02); Zn (5.31, -0.87, 1.02); Zn (0.19, 1.89, -4.52); Zn (4.29, 1.82, 0.97); O (4.62, -1.46, -0.65); O (3.48, 1.47, 3.04); O (5.78, 0.90, 1.51); Zn (5.37, 1.26, 3.41); O (6.45, 1.32, 4.85)